# Bond dissociation enthalpies (computed, isolated molecules, 298.15 K, machine-learned potential, ±2 kJ/mol)

## C=CCCC(C)N

bond: radicals formed, bond dissociation enthalpy (kJ/mol)
- C-C: allyl radical ([CH2]C=C) + [CH2]C(C)N, 315
- C-C: [CH2]CC=C + C[CH]N, 347
- C-C: C=CCC[CH]N + methyl radical ([CH3]), 349
- C-H: C=C[CH]CC(C)N + hydrogen atom ([H]), 356
- C-N: C=CCC[CH]C + amino radical ([NH2]), 361
- C-H: C=CCC[C](C)N + hydrogen atom ([H]), 382
- C-C: vinyl radical ([CH]=C) + [CH2]CC(C)N, 418
- N-H: C=CCCC(C)[NH] + hydrogen atom ([H]), 421
- C-H: C=CC[CH]C(C)N + hydrogen atom ([H]), 421
- C-H: [CH2]C(N)CCC=C + hydrogen atom ([H]), 427
- C-H: C=[C]CCC(C)N + hydrogen atom ([H]), 450
- C-H: [CH]=CCCC(C)N + hydrogen atom ([H]), 467

## C=CCCC(C)NC(C)=O

- C-C: allyl radical ([CH2]C=C) + [CH2]C(C)NC(C)=O, 314
- C-C: [CH2]CC=C + C[CH]NC(C)=O, 349
- C-C: C=CCC[CH]NC(C)=O + methyl radical ([CH3]), 352
- C-H: C=C[CH]CC(C)NC(C)=O + hydrogen atom ([H]), 361
- C-C: C=CCCC(C)N[C]=O + methyl radical ([CH3]), 368
- C-H: C=CCC[C](C)NC(C)=O + hydrogen atom ([H]), 396
- C-N: C=CCC[CH]C + CC([NH])=O, 400
- C-N: C=CCCC(C)[NH] + acetyl radical (C[C]=O), 404
- C-H: [CH2]C(=O)NC(C)CCC=C + hydrogen atom ([H]), 412
- C-H: C=CC[CH]C(C)NC(C)=O + hydrogen atom ([H]), 418
- C-C: vinyl radical ([CH]=C) + [CH2]CC(C)NC(C)=O, 418
- C-H: [CH2]C(CCC=C)NC(C)=O + hydrogen atom ([H]), 425
- N-H: C=CCCC(C)[N]C(C)=O + hydrogen atom ([H]), 448
- C-H: C=[C]CCC(C)NC(C)=O + hydrogen atom ([H]), 450
- C-H: [CH]=CCCC(C)NC(C)=O + hydrogen atom ([H]), 464